**Reaction enthalpies from bond strengths, calculated (gas phase, 298.15 K, bond dissociation enthalpies in kcal/mol, machine-learned potential, ±0.5 kcal/mol)**

O=Cc1ccc(CO)nn1 + N -> Nc1ccc(C=O)nn1 + CO
Broken: C-C in O=Cc1ccc(CO)nn1 99.5, N-H in N 107.2
Formed: C-N in Nc1ccc(C=O)nn1 108.6, C-H in CO 96.0
ΔH = 206.7 - 204.6 = 2.1 kcal/mol

CS(=O)CC(=O)C(=O)O + O -> CS(=O)CO + O=CC(=O)O
Broken: C-C in CS(=O)CC(=O)C(=O)O 85.1, O-H in O 118.6
Formed: C-O in CS(=O)CO 96.0, C-H in O=CC(=O)O 91.2
ΔH = 203.7 - 187.2 = 16.5 kcal/mol